Calculated positions (Å), relaxed molecules. Atoms in no particular order

atom x y z
H1 0.830 -3.847 2.458
H2 -0.649 -0.404 -3.034
H3 0.822 3.326 0.387
H4 -0.142 -3.640 0.972
C5 0.345 0.300 1.304
H6 -2.352 0.119 -2.917
C7 0.461 -1.096 0.842
C8 -1.319 0.410 -2.775
H9 1.618 -3.450 0.904
H10 0.452 0.478 2.365
H11 0.188 2.834 1.971
H12 -0.913 3.167 0.622
C13 0.135 1.315 0.461
O14 0.926 1.357 -1.783
H15 -1.076 1.284 -3.374
O16 -1.191 0.706 -1.379
C17 0.031 1.106 -1.020
O18 0.445 -1.464 -0.308
C19 0.053 2.743 0.896
O20 0.602 -1.930 1.885
C21 0.735 -3.309 1.522

Bonds of each atom but hydrogen, with their lengths:
C5: C7 1.475, H10 1.081, C13 1.336
C7: C5 1.475, O18 1.208, O20 1.343
C8: H2 1.086, H6 1.083, H15 1.087, O16 1.433
C13: C5 1.336, C17 1.499, C19 1.495
O14: C17 1.203
O16: C8 1.433, C17 1.335
C17: C13 1.499, O14 1.203, O16 1.335
O18: C7 1.208
C19: H3 1.091, H11 1.087, H12 1.090, C13 1.495
O20: C7 1.343, C21 1.432
C21: H1 1.084, H4 1.087, H9 1.087, O20 1.432

Double bonds: C5=C13, C7=O18, O14=C17

SMILES: COC(=O)/C=C(/C)C(=O)OC

Atoms in the order of the SMILES: C21, O20, C7, O18, C5, C13, C19, C17, O14, O16, C8

atom x y z
H1 -0.809 0.460 0.112
H2 2.045 0.695 -1.084
C3 0.858 -3.134 1.024
C4 -0.164 2.190 -0.883
H5 2.442 -1.501 -0.294
C6 0.013 0.940 -0.409
C7 0.532 -1.895 0.615
H8 -2.326 3.484 -1.991
Si9 -1.749 3.123 -0.680
C10 1.244 0.191 -0.559
H11 -1.536 4.375 0.074
C12 1.468 -1.063 -0.107
S13 -0.146 -4.258 1.899
H14 -1.228 -3.476 1.980
H15 -2.703 2.268 0.054
H16 1.842 -3.536 0.816
H17 -0.456 -1.510 0.832
H18 0.673 2.648 -1.403

Bonds of each atom but hydrogen, with their lengths:
C3: C7 1.345, S13 1.743, H16 1.083
C4: C6 1.349, Si9 1.850, H18 1.087
C6: H1 1.085, C4 1.349, C10 1.449
C7: C3 1.345, C12 1.446, H17 1.082
Si9: C4 1.850, H8 1.477, H11 1.477, H15 1.476
C10: H2 1.082, C6 1.449, C12 1.352
C12: H5 1.084, C7 1.446, C10 1.352
S13: C3 1.743, H14 1.337

Double bonds: C3=C7, C4=C6, C10=C12

SMILES: [SiH3]/C=C/C=C\C=C\S

Atoms in the order of the SMILES: Si9, C4, C6, C10, C12, C7, C3, S13

atom x y z
C1 0.763 1.590 -2.684
H2 -0.548 -2.017 0.016
C3 0.384 -1.457 0.111
H4 -1.451 -1.353 2.071
H5 -0.720 0.856 0.094
C6 -0.553 0.454 -0.906
H7 1.534 0.837 -2.626
H8 0.884 2.397 -3.390
C9 0.503 -0.862 1.475
O10 0.453 -0.474 -0.929
Cl11 -2.177 -0.319 -1.292
H12 1.443 -0.386 1.735
C13 -0.316 1.530 -1.909
H14 0.725 0.197 3.981
C15 -0.509 -0.893 2.346
H16 -1.095 2.277 -1.966
S17 -0.535 -0.255 3.973
H18 1.217 -2.123 -0.101

Bonds of each atom but hydrogen, with their lengths:
C1: H7 1.079, H8 1.079, C13 1.330
C3: H2 1.091, C9 1.493, O10 1.433, H18 1.087
C6: H5 1.091, O10 1.369, Cl11 1.840, C13 1.490
C9: C3 1.493, H12 1.085, C15 1.336
O10: C3 1.433, C6 1.369
Cl11: C6 1.840
C13: C1 1.330, C6 1.490, H16 1.081
C15: H4 1.084, C9 1.336, S17 1.748
S17: H14 1.339, C15 1.748

Double bonds: C1=C13, C9=C15

SMILES: C=C[C@@H](Cl)OC/C=C/S

Atoms in the order of the SMILES: C1, C13, C6, Cl11, O10, C3, C9, C15, S17